**Conformers, calculated (gas phase, atoms numbered as in the SMILES, hydrogens last, ±0.4 kJ/mol)**

**CO[C@H]1CCC[C@H]1C(C)(C)C**

conformer: shape | relative energy (kJ/mol)
1: C1-O2-C3-C4 81°; C6-C7-C8-C9 -76° | 0.0
2: C1-O2-C3-C4 67°; C6-C7-C8-C9 -48° | 17.0

**CO[C@H]1CCC[C@@H]1C(C)(C)C**

1: C1-O2-C3-C4 168°; C6-C7-C8-C9 172° | 0.0
2: C1-O2-C3-C4 71°; C6-C7-C8-C9 -175° | 0.8

**O=S(=O)(Nc1ccnnn1)C1CCCCC1**

1: O1-S2-N4-C5 -176°; S2-N4-C5-C6 -36°; O1-S2-C11-C12 53°; S2 on C11 equatorial | 0.0
2: O1-S2-N4-C5 -37°; S2-N4-C5-C6 29°; O1-S2-C11-C12 177°; S2 on C11 equatorial | 1.3
3: O1-S2-N4-C5 -23°; S2-N4-C5-C6 0°; O1-S2-C11-C12 54°; S2 on C11 equatorial | 2.6
4: O1-S2-N4-C5 165°; S2-N4-C5-C6 -30°; O1-S2-C11-C12 -172°; S2 on C11 axial | 15.1